**Geometry and vibrations of CN[C@H]1C[C@H]2NC[C@H]3CCCC[C@@H]3[C@H]21, C12H22N2 (calculated, isolated molecules, Å, at the energy minimum)**

36
CN[C@H]1C[C@H]2NC[C@H]3CCCC[C@@H]3[C@H]21 C12H22N2
C -0.5431 0.4275 -2.0460
H -2.1566 0.6396 -3.4658
C -0.2991 0.0029 -0.6014
H 0.3377 1.4713 1.7516
C 2.5639 0.0870 1.4048
H 2.3209 2.6336 2.6729
C -2.5590 -1.0559 -2.1846
N 0.3854 -1.0268 1.7815
C -2.3478 -1.4726 -0.7340
C 1.5527 -0.9648 0.9186
C 1.1838 -0.0356 -0.2597
N 0.9290 2.0347 1.1505
H -0.1580 1.4387 -2.1946
C -2.0175 0.3495 -2.4231
H -2.0392 -1.7581 -2.8437
H -0.5463 -2.8643 1.2114
H -0.8004 0.7239 0.0497
H 2.1616 3.7114 1.2812
H -2.9278 -0.8084 -0.0844
H 0.6255 -1.4421 2.6726
H 0.0287 -0.2325 -2.7082
H -2.7219 -2.4857 -0.5641
H -0.3164 -2.0935 -0.9435
C -0.7046 -1.7789 1.1526
C -0.8812 -1.3850 -0.3242
C 1.6099 3.0450 1.9444
H 0.8751 3.6397 2.4832
H 2.5676 0.2913 2.4762
H 2.5385 1.7520 -0.1056
H -2.5850 1.0611 -1.8162
H 3.5774 -0.1406 1.0765
H 1.9552 -1.9533 0.6608
H -1.6233 -1.5538 1.6986
C 1.8625 1.1434 0.4961
H 1.7704 -0.2942 -1.1445
H -3.6186 -1.1064 -2.4396

Vibrational wavenumbers, cm⁻¹: 54, 76, 132, 141, 184, 201, 225, 245, 289, 325, 336, 352, 376, 416, 432, 448, 527, 531, 555, 638, 775, 786, 797, 819, 855, 866, 884, 889, 901, 936, 948, 960, 985, 997, 1011, 1042, 1052, 1062, 1069, 1086, 1120, 1132, 1134, 1148, 1166, 1170, 1180, 1183, 1189, 1222, 1231, 1259, 1268, 1270, 1284, 1289, 1303, 1316, 1324, 1336, 1355, 1363, 1367, 1378, 1384, 1390, 1391, 1404, 1409, 1457, 1461, 1476, 1486, 1489, 1494, 1498, 1505, 1506, 1517, 1527, 2960, 2966, 2969, 2986, 3002, 3008, 3016, 3022, 3040, 3048, 3049, 3050, 3058, 3064, 3066, 3069, 3072, 3077, 3112, 3120, 3498, 3517
Zero-point energy: 209.2 kcal/mol
Entropy at 298.15 K (vibrations below 60 cm^-1 counted as 60): 460.7 J/(mol K)
Rotational constants (GHz): 1.171, 0.494, 0.411